Relaxed molecules, calculated positions (Å). Atoms in no particular order

Positions:
H1 -1.226 -1.299 -1.881
H2 1.978 1.041 -0.780
H3 -1.272 0.091 1.995
C4 0.133 2.178 0.901
C5 -1.181 -1.033 0.230
H6 1.182 -0.670 -2.287
H7 -0.403 4.377 1.023
H8 0.820 -3.072 -0.088
C9 0.671 -0.494 -1.350
H10 1.205 0.553 1.601
C11 -0.150 3.348 0.967
S12 -0.037 -3.137 -1.113
C13 1.115 0.444 -0.515
C14 -0.743 -0.098 1.071
C15 -0.507 -1.364 -1.060
H16 -2.060 -1.615 0.479
C17 0.472 0.751 0.810

Bonds of each atom but hydrogen, with their lengths:
C4: C11 1.206, C17 1.470
C5: C14 1.332, C15 1.493, H16 1.083
C9: H6 1.082, C13 1.332, C15 1.493
C11: C4 1.206, H7 1.061
S12: H8 1.338, C15 1.835
C13: H2 1.082, C9 1.332, C17 1.504
C14: H3 1.081, C5 1.332, C17 1.505
C15: H1 1.093, C5 1.493, C9 1.493, S12 1.835
C17: C4 1.470, H10 1.096, C13 1.504, C14 1.505

Double bonds: C5=C14, C9=C13
Triple bond: C4#C11

C15 [C@@H]: H1, S12, C5 clockwise seen from C9

SMILES: C#C[C@@H]1C=C[C@@H](S)C=C1

Atoms in the order of the SMILES: C11, C4, C17, C13, C9, C15, S12, C5, C14

Positions:
C1 0.601 1.785 3.425
H2 -1.332 -2.140 -2.460
H3 0.022 -1.487 1.724
H4 0.171 -4.797 -2.160
H5 1.165 1.599 0.063
C6 -0.993 -2.974 -1.842
H7 2.080 -3.289 -1.530
C8 -0.041 3.555 -1.030
H9 -1.054 2.862 2.612
O10 -1.754 2.730 0.413
H11 1.015 3.384 -1.230
C12 -0.312 2.755 3.388
C13 0.074 -2.492 -0.826
C14 1.146 -2.858 -1.884
H15 0.127 -3.186 0.015
C16 0.010 -1.091 -0.339
H17 1.366 -1.995 -2.515
H18 -0.304 3.474 4.192
C19 -0.610 2.621 0.007
C20 -0.109 0.677 1.442
H21 -0.183 4.576 -0.684
H22 -0.035 -0.320 -1.104
C23 -0.008 -0.735 0.945
H24 -0.606 3.434 -1.951
N25 0.239 1.650 0.448
H26 -1.128 0.906 1.760
C27 0.109 -3.785 -2.555
H28 1.336 1.720 4.214
H29 0.091 -3.827 -3.641
O30 0.777 0.753 2.553
H31 -1.860 -3.501 -1.451

Bonds of each atom but hydrogen, with their lengths:
C1: C12 1.333, H28 1.080, O30 1.362
C6: H2 1.092, C13 1.550, C27 1.543, H31 1.087
C8: H11 1.088, C19 1.507, H21 1.087, H24 1.087
O10: C19 1.219
C12: C1 1.333, H9 1.079, H18 1.079
C13: C6 1.550, C14 1.550, H15 1.092, C16 1.485
C14: H7 1.088, C13 1.550, H17 1.091, C27 1.544
C16: C13 1.485, H22 1.087, C23 1.333
C19: C8 1.507, O10 1.219, N25 1.363
C20: C23 1.500, N25 1.434, H26 1.092, O30 1.423
C23: H3 1.083, C16 1.333, C20 1.500
N25: H5 1.004, C19 1.363, C20 1.434
C27: H4 1.088, C6 1.543, C14 1.544, H29 1.087
O30: C1 1.362, C20 1.423

Double bonds: C1=C12, O10=C19, C16=C23

C20 [C@H]: H26, C23, N25 anticlockwise seen from O30
C23=C16 E: C20 and C13 on opposite sides

SMILES: C=CO[C@H](/C=C/C1CCC1)NC(C)=O

Atoms in the order of the SMILES: C12, C1, O30, C20, C23, C16, C13, C14, C27, C6, N25, C19, C8, O10

Positions:
N1 0.903 -3.368 0.164
C2 0.450 -1.057 0.670
C3 1.516 -2.957 -0.950
C4 -0.990 1.493 -0.626
C5 1.632 -1.623 -1.319
Cl6 -2.235 1.138 2.717
H7 -1.100 1.074 -1.619
C8 -1.896 2.414 1.483
H9 -0.004 -0.344 1.343
H10 1.929 -3.734 -1.580
H11 -2.607 3.208 1.685
C12 1.228 0.812 -0.847
H13 -0.887 2.759 1.678
H14 1.141 0.943 -1.929
H15 2.205 1.183 -0.539
H16 2.131 -1.360 -2.243
H17 -0.116 -2.764 1.841
C18 1.091 -0.646 -0.491
H19 -3.023 1.745 -0.308
O20 0.287 1.635 -0.180
C21 0.383 -2.420 0.946
C22 -2.036 1.870 0.109

Bonds of each atom but hydrogen, with their lengths:
N1: C3 1.336, C21 1.334
C2: H9 1.080, C18 1.388, C21 1.392
C3: N1 1.336, C5 1.389, H10 1.082
C4: H7 1.083, O20 1.360, C22 1.333
C5: C3 1.389, H16 1.083, C18 1.390
Cl6: C8 1.807
C8: Cl6 1.807, H11 1.085, H13 1.084, C22 1.484
C12: H14 1.093, H15 1.090, C18 1.507, O20 1.417
C18: C2 1.388, C5 1.390, C12 1.507
O20: C4 1.360, C12 1.417
C21: N1 1.334, C2 1.392, H17 1.081
C22: C4 1.333, C8 1.484, H19 1.079

Double bond: C4=C22
Aromatic bonds: N1:C3, N1:C21, C2:C18, C2:C21, C3:C5, C5:C18

C22=C4 Z: C8 and O20 on the same side

SMILES: ClC/C=C\OCc1ccncc1

Atoms in the order of the SMILES: Cl6, C8, C22, C4, O20, C12, C18, C2, C21, N1, C3, C5

Positions:
H1 -1.681 -1.711 -1.057
C2 -1.902 0.425 0.641
H3 1.876 1.080 -1.416
H4 -2.585 -0.041 1.352
C5 1.541 0.298 -0.738
C6 -1.043 1.375 1.329
H7 -0.149 -1.661 0.849
O8 0.266 -0.133 -1.161
H9 -2.497 0.951 -0.106
H10 1.523 0.711 0.272
N11 -0.283 2.090 1.829
C12 2.508 -0.811 -0.782
N13 3.255 -1.691 -0.815
Si14 -0.830 -0.881 -0.198

Bonds of each atom but hydrogen, with their lengths:
C2: H4 1.090, C6 1.454, H9 1.090, Si14 1.886
C5: H3 1.088, O8 1.411, H10 1.091, C12 1.472
C6: C2 1.454, N11 1.157
O8: C5 1.411, Si14 1.640
N11: C6 1.157
C12: C5 1.472, N13 1.155
N13: C12 1.155
Si14: H1 1.467, C2 1.886, H7 1.473, O8 1.640

Triple bonds: C6#N11, C12#N13

SMILES: N#CCO[SiH2]CC#N

Atoms in the order of the SMILES: N13, C12, C5, O8, Si14, C2, C6, N11

Positions:
C1 -2.197 0.196 -0.778
C2 -3.588 -0.220 -0.926
O3 2.362 -2.002 0.438
H4 -0.111 1.660 1.495
H5 0.368 -0.775 1.675
C6 -1.047 0.541 -0.674
H7 -3.995 -0.552 0.028
H8 1.544 1.964 0.964
C9 1.249 -0.279 -0.850
O10 1.274 -0.910 -1.875
C11 2.065 -0.636 0.379
H12 -4.199 0.604 -1.288
C13 0.354 0.926 -0.520
H14 -3.667 -1.042 -1.634
H15 2.322 -2.328 -0.468
H16 2.988 -0.037 0.326
C17 1.209 -0.100 1.515
H18 0.586 1.746 -1.200
C19 0.728 1.241 0.946
H20 1.757 0.003 2.448

Bonds of each atom but hydrogen, with their lengths:
C1: C2 1.459, C6 1.205
C2: C1 1.459, H7 1.089, H12 1.088, H14 1.088
O3: C11 1.399, H15 0.964
C6: C1 1.205, C13 1.461
C9: O10 1.204, C11 1.518, C13 1.537
O10: C9 1.204
C11: O3 1.399, C9 1.518, H16 1.102, C17 1.520
C13: C6 1.461, C9 1.537, H18 1.090, C19 1.545
C17: H5 1.090, C11 1.520, C19 1.534, H20 1.087
C19: H4 1.087, H8 1.090, C13 1.545, C17 1.534

Double bond: C9=O10
Triple bond: C1#C6

C11 [C@@H]: H16, O3, C9 clockwise seen from C17

SMILES: CC#C[C@H]1CC[C@@H](O)C1=O

Atoms in the order of the SMILES: C2, C1, C6, C13, C19, C17, C11, O3, C9, O10

Positions:
H1 -0.836 -0.511 -2.496
C2 1.007 -0.237 1.269
F3 -1.230 -2.988 -0.399
O4 0.618 1.933 2.010
H5 0.794 3.732 0.990
H6 -0.855 3.288 1.460
H7 0.315 3.798 2.710
C8 -0.757 -0.965 -1.512
F9 -0.725 -3.114 -2.488
H10 1.320 -0.429 2.284
C11 -1.337 -2.354 -1.579
O12 1.587 -0.970 -1.941
O13 0.161 1.484 -0.144
F14 -2.635 -2.318 -1.891
C15 0.551 1.130 0.944
H16 1.416 -2.176 0.591
C17 0.186 3.279 1.768
C18 1.053 -1.189 0.335
C19 0.708 -1.000 -1.115
H20 -1.339 -0.395 -0.794

Bonds of each atom but hydrogen, with their lengths:
C2: H10 1.079, C15 1.477, C18 1.334
F3: C11 1.344
O4: C15 1.336, C17 1.434
C8: H1 1.087, C11 1.507, C19 1.518, H20 1.086
F9: C11 1.334
C11: F3 1.344, C8 1.507, F9 1.334, F14 1.335
O12: C19 1.207
O13: C15 1.209
F14: C11 1.335
C15: C2 1.477, O4 1.336, O13 1.209
C17: O4 1.434, H5 1.086, H6 1.086, H7 1.083
C18: C2 1.334, H16 1.082, C19 1.502
C19: C8 1.518, O12 1.207, C18 1.502

Double bonds: C2=C18, O12=C19, O13=C15

C2=C18 Z: C15 and C19 on the same side

SMILES: COC(=O)/C=C\C(=O)CC(F)(F)F

Atoms in the order of the SMILES: C17, O4, C15, O13, C2, C18, C19, O12, C8, C11, F9, F14, F3

Positions:
B1 1.167 -2.139 0.272
H2 -0.934 -1.031 1.968
H3 1.431 -3.810 1.290
S4 0.570 0.349 -0.987
C5 -1.197 0.828 0.808
O6 -1.847 3.399 -0.457
C7 -1.000 2.666 -0.902
H8 -0.597 3.821 -2.308
O9 0.905 -3.009 1.290
C10 -0.640 -0.427 1.122
C11 0.340 -0.827 0.235
H12 2.589 -3.151 -0.658
H13 -1.973 1.331 1.362
C14 -0.631 1.371 -0.322
O15 -0.281 2.961 -2.005
O16 2.096 -2.332 -0.707

Bonds of each atom but hydrogen, with their lengths:
B1: O9 1.365, C11 1.551, O16 1.363
S4: C11 1.711, C14 1.711
C5: C10 1.408, H13 1.078, C14 1.376
O6: C7 1.205
C7: O6 1.205, C14 1.466, O15 1.349
O9: B1 1.365, H3 0.958
C10: H2 1.080, C5 1.408, C11 1.381
C11: B1 1.551, S4 1.711, C10 1.381
C14: S4 1.711, C5 1.376, C7 1.466
O15: C7 1.349, H8 0.965
O16: B1 1.363, H12 0.957

Double bond: O6=C7
Aromatic bonds: S4:C11, S4:C14, C5:C10, C5:C14, C10:C11

SMILES: O=C(O)c1ccc(B(O)O)s1

Atoms in the order of the SMILES: O6, C7, O15, C14, C5, C10, C11, B1, O16, O9, S4

Positions:
C1 -0.220 0.805 0.328
H2 0.732 -1.565 -1.768
N3 0.037 -0.527 -0.100
Cl4 2.500 0.952 0.971
H5 1.424 0.047 -1.551
C6 0.880 1.612 0.890
H7 -0.925 -2.372 -0.216
H8 0.206 0.264 2.227
H9 -1.024 1.334 -0.187
H10 -1.501 -1.314 1.077
H11 -0.233 -0.134 -2.175
N12 -0.156 1.096 1.769
C13 -1.159 -1.343 0.044
H14 0.907 2.683 0.770
C15 0.512 -0.540 -1.476
H16 -1.979 -0.998 -0.602

Bonds of each atom but hydrogen, with their lengths:
C1: N3 1.422, C6 1.475, H9 1.092, N12 1.471
N3: C1 1.422, C13 1.455, C15 1.456
Cl4: C6 1.751
C6: C1 1.475, Cl4 1.751, N12 1.453, H14 1.078
N12: C1 1.471, C6 1.453, H8 1.016
C13: N3 1.455, H7 1.087, H10 1.089, H16 1.099
C15: H2 1.088, N3 1.456, H5 1.087, H11 1.099

SMILES: CN(C)[C@H]1N[C@H]1Cl

Atoms in the order of the SMILES: C13, N3, C15, C1, N12, C6, Cl4